**Deprotonation enthalpies, computed (isolated molecules, 298.15 K, ±0.5 kcal/mol)**

ClC12CCCCC1CCNC2

{"ion_formed": "ClC12CCCCC1CC[N-]C2", "atom": "N", "deprotonation_enthalpy_kcal_per_mol": 381.8}

ClC12CCCCC1NCC2

{"ion_formed": "ClC12CCCCC1[N-]CC2", "atom": "N", "deprotonation_enthalpy_kcal_per_mol": 380.0}

ClC1CCCNC1

{"ion_formed": "ClC1CCC[N-]C1", "atom": "N", "deprotonation_enthalpy_kcal_per_mol": 380.6}

ClC1CCCOCNC1

{"ion_formed": "ClC1CCCOC[N-]C1", "atom": "N", "deprotonation_enthalpy_kcal_per_mol": 368.8}